**Electron affinities of radicals, computed (gas phase, 298.15 K, ±2 kJ/mol)**

{"radical": "CS(=O)(=O)C1CCN(C[NH])C1", "anion": "CS(=O)(=O)C1CCN(C[NH-])C1", "electron_affinity_kj_per_mol": 144.4}
{"radical": "CS(=O)(=O)[C]1CCN(CN)C1", "anion": "CS(=O)(=O)[C-]1CCN(CN)C1", "electron_affinity_kj_per_mol": 189.7}
{"radical": "[CH2]S(=O)(=O)C1CCN(CN)C1", "anion": "[CH2-]S(=O)(=O)C1CCN(CN)C1", "electron_affinity_kj_per_mol": 226.3}